# Electron affinities of radicals (computed, gas phase, 298.15 K, ±2 kJ/mol)

radical,anion,electron affinity (kJ/mol)
C=CCSC=CB([O])O,C=CCSC=CB([O-])O,295.8
[CH2]C(=O)C=CSCC=C,C=CCSC=CC([CH2-])=O,201.9